Bond dissociation enthalpy by substituent, computed (isolated molecules, 298.15 K, machine-learned potential, ±2 kJ/mol)

substituent,molecule,product,bond dissociation enthalpy (kJ/mol)
hydroxy,CC#CCC(O)OC(C)=O,CC#CC[C](O)OC(C)=O + [H],412.0
H,CC#CCCOC(C)=O,CC#CC[CH]OC(C)=O + [H],414.7
methyl,CC#CCC(C)OC(C)=O,CC#CC[C](C)OC(C)=O + [H],419.1
methoxy,CC#CCC(OC)OC(C)=O,CC#CC[C](OC)OC(C)=O + [H],419.2
trifluoromethoxy,CC#CCC(OC(C)=O)OC(F)(F)F,CC#CC[C](OC(C)=O)OC(F)(F)F + [H],431.4

substituent,molecule,product,bond dissociation enthalpy (kJ/mol)
isopropenyl,C=C(C)c1cccc(CC(C)C)c1,C=C(C)c1[c]ccc(CC(C)C)c1 + [H],468.6
H,CC(C)Cc1ccccc1,CC(C)Cc1cc[c]cc1 + [H],472.2
propynyl,CC#Cc1cccc(CC(C)C)c1,CC#Cc1[c]ccc(CC(C)C)c1 + [H],476.9
nitrosooxy,CC(C)Cc1cccc(ON=O)c1,CC(C)Cc1cc[c]c(ON=O)c1 + [H],478.3
methylsulfonyloxy,CC(C)Cc1cccc(OS(C)(=O)=O)c1,CC(C)Cc1cc[c]c(OS(C)(=O)=O)c1 + [H],480.5

substituent,molecule,product,bond dissociation enthalpy (kJ/mol)
4-nitrophenyl,NCC(CN)c1ccc([N+](=O)[O-])cc1,[NH2] + [CH2]C(CN)c1ccc([N+](=O)[O-])cc1,358.0
H,NCCCN,[NH2] + [CH2]CCN,359.4
amino,NCC(N)CN,[NH2] + [CH2]C(N)CN,360.2
ethynyl,C#CC(CN)CN,C#CC([CH2])CN + [NH2],363.5
hydroxy,NCC(O)CN,[NH2] + [CH2]C(O)CN,365.5